Reaction energies (computed, isolated molecules, 298.15 K, ±0.02 to 0.06 eV)

reaction: heat of reaction (eV) | ΔG (eV)
NC(=O)c1nsnc1F = N#Cc1nsnc1F + O: 1.023 | 0.540
C#N + Cc1nsnc1NN = N#Cc1nsnc1NN + C: -0.117 | -0.094
NNc1nsnc1C(N)=O = N#Cc1nsnc1NN + O: 1.173 | 0.675
N#Cc1occ(OC(F)C#Cn2c(F)nnc2Cl)c1CCOB(O)O + Cl = N#Cc1occ(OC(F)C#Cn2cnnc2F)c1CCOB(O)O + ClCl: 0.988 | 0.990
N#Cc1occ(OC(F)(Cl)C#Cn2cnnc2F)c1CCOB(O)O + Cl = N#Cc1occ(OC(F)C#Cn2cnnc2F)c1CCOB(O)O + ClCl: 1.089 | 1.076
CC#Cn1cnnc1F + N#Cc1occ(OCF)c1CCOB(O)O = N#Cc1occ(OC(F)C#Cn2cnnc2F)c1CCOB(O)O + C: -0.075 | 0.147
N#Cc1oc([N+](=O)[O-])c(OC(F)C#Cn2cnnc2F)c1CCOB(O)O + O = N#Cc1occ(OC(F)C#Cn2cnnc2F)c1CCOB(O)O + O[N+](=O)[O-]: 0.808 | 0.796
N#Cn1c(NN)cc(F)c1C(N)Cl + Cl = N#Cn1c(NN)cc(F)c1CN + ClCl: 1.380 | 1.340
N#Cn1c(CN)c(F)c([N+](=O)[O-])c1NN + O = N#Cn1c(NN)cc(F)c1CN + O[N+](=O)[O-]: 1.190 | 1.115
CN + Cc1c(F)cc(NN)n1C#N = N#Cn1c(NN)cc(F)c1CN + C: -0.163 | -0.070
NCc1c(F)cc(NN)n1C(N)=O = N#Cn1c(NN)cc(F)c1CN + O: 1.481 | 0.911
NC(=O)n1cc(Br)c(C(=O)Oc2nnon2)n1 = N#Cn1cc(Br)c(C(=O)Oc2nnon2)n1 + O: 1.877 | 1.379
N#Cn1nc(C(=O)Oc2nnon2)c(Br)c1Cl + Cl = N#Cn1cc(Br)c(C(=O)Oc2nnon2)n1 + ClCl: 1.044 | 1.021
N#Cn1cc(Br)c(C(=O)O)n1 + Oc1nnon1 = N#Cn1cc(Br)c(C(=O)Oc2nnon2)n1 + O: 0.320 | 0.377
N#Cn1cc(Cl)cn1 + Cl = N#Cn1cccn1 + ClCl: 1.049 | 1.034
N#Cn1nccc1[N+](=O)[O-] + O = N#Cn1cccn1 + O[N+](=O)[O-]: 0.807 | 0.752
N#Cn1cc([N+](=O)[O-])cn1 + O = N#Cn1cccn1 + O[N+](=O)[O-]: 1.016 | 0.964
N#Cn1ccc(Cl)n1 + Cl = N#Cn1cccn1 + ClCl: 1.135 | 1.117
N#Cn1cc(Cl)nn1 + Cl = N#Cn1ccnn1 + ClCl: 1.051 | 1.033
N#Cn1cc([N+](=O)[O-])nn1 + O = N#Cn1ccnn1 + O[N+](=O)[O-]: 0.865 | 0.818
NC(=O)n1ccnn1 = N#Cn1ccnn1 + O: 1.770 | 1.277
N#Cn1nncc1Cl + Cl = N#Cn1ccnn1 + ClCl: 0.991 | 0.974
N#Cn1cnc(F)c1Cl + Cl = N#Cn1cnc(F)c1 + ClCl: 0.979 | 0.964
N#Cn1cnc(F)c1[N+](=O)[O-] + O = N#Cn1cnc(F)c1 + O[N+](=O)[O-]: 0.776 | 0.721
N#Cn1cc(F)nc1Cl + Cl = N#Cn1cnc(F)c1 + ClCl: 1.081 | 1.061
N#Cn1cc(F)nc1[N+](=O)[O-] + O = N#Cn1cnc(F)c1 + O[N+](=O)[O-]: 0.752 | 0.693
N#Cn1cnc([N+](=O)[O-])c1C(F)F + O = N#Cn1cncc1C(F)F + O[N+](=O)[O-]: 0.980 | 0.917
N#Cn1cnc(Cl)c1C(F)F + Cl = N#Cn1cncc1C(F)F + ClCl: 1.140 | 1.120
N#Cn1cncc1C(F)(F)Cl + Cl = N#Cn1cncc1C(F)F + ClCl: 1.209 | 1.164
N#Cn1c(C(F)F)cnc1[N+](=O)[O-] + O = N#Cn1cncc1C(F)F + O[N+](=O)[O-]: 0.742 | 0.683
N#Cn1nnnc1[N+](=O)[O-] + O = N#Cn1cnnn1 + O[N+](=O)[O-]: 0.486 | 0.432
N#Cn1nnnc1Cl + Cl = N#Cn1cnnn1 + ClCl: 0.998 | 0.978
NC(=O)n1cnnn1 = N#Cn1cnnn1 + O: 1.817 | 1.324
N#Cn1nc(C(=O)O)cc1CO + O=CO = N#Cn1nc(C(=O)OC=O)cc1CO + O: 0.415 | 0.437
N#Cn1nc(C(=O)OC(=O)O)cc1CO + O = N#Cn1nc(C(=O)OC=O)cc1CO + OO: 3.459 | 3.365
N#Cn1nc(C(=O)OC=O)cc1C=O + [H][H] = N#Cn1nc(C(=O)OC=O)cc1CO: -0.842 | -0.484
N#Cn1nc(C(=O)OC=O)c([N+](=O)[O-])c1CO + O = N#Cn1nc(C(=O)OC=O)cc1CO + O[N+](=O)[O-]: 0.877 | 0.775